# Geometry, calculated (isolated molecules, Å, at the energy minimum)

## COC(=O)/C=N\Cc1ccc(OC)cc1, C11H13NO3

28
C11H13NO3
C -0.19 0.99 -1.81
H -2.61 0.36 4.16
H 2.67 -4.15 -3.59
H 1.64 -4.11 -2.13
H -0.41 3.57 2.07
H -1.06 -0.85 -0.01
C -0.92 0.12 0.44
H -0.70 0.10 -2.18
C 1.33 -1.52 -2.32
H 0.04 3.26 -0.34
H -1.53 -0.55 2.38
C -1.00 1.54 2.38
H 2.96 -0.07 -2.35
H 0.94 -3.72 -3.70
O 0.27 -1.92 -1.92
O 2.24 -2.30 -2.93
H -1.78 1.17 5.50
C 1.84 -3.66 -3.10
C -0.30 2.43 0.25
N 1.26 0.96 -2.00
H -0.92 -0.05 4.54
C -0.49 1.18 -0.35
O -1.22 1.82 3.69
C 1.89 -0.12 -2.21
C -0.55 2.61 1.60
C -1.66 0.76 4.51
C -1.18 0.29 1.80
H -0.54 1.86 -2.37

Rotational constants (GHz): 1.345, 0.255, 0.227

## COC(=O)/C=N\Cc1ccncc1, C9H10N2O2

23
C9H10N2O2
H -0.16 1.01 -0.66
H -1.01 -0.01 0.46
C 2.31 1.59 2.92
H -1.96 -3.49 -4.19
H -2.94 -2.68 -2.93
H 1.11 -2.41 -1.39
C 1.84 0.81 1.87
N 1.65 2.61 3.46
O -1.67 -0.68 -1.83
C -2.06 -2.61 -3.57
H -0.08 3.72 3.37
C -0.82 -1.52 -1.92
H 2.42 -0.01 1.49
H -2.13 -1.71 -4.18
C 0.45 -1.58 -1.13
H -1.09 2.45 1.51
H 3.28 1.37 3.36
N 0.82 -0.79 -0.21
C 0.46 2.89 2.93
C -0.02 0.33 0.19
C 0.59 1.10 1.33
C -0.11 2.17 1.88
O -0.88 -2.56 -2.76

Rotational constants (GHz): 3.266, 0.294, 0.271

## COC(=O)C/N=C/B(O)O, C4H8BNO4

18
C4H8BNO4
O 3.24 -1.54 -2.39
O -2.29 0.99 1.06
O 3.56 -0.60 -0.24
H 3.05 -0.09 0.40
C -1.24 0.23 0.70
C -3.19 0.34 1.96
H -0.37 2.02 -0.06
H -3.99 1.05 2.13
H 4.14 -1.84 -2.26
O -1.03 -0.88 1.10
H -0.90 0.86 -1.29
N 0.95 0.44 -0.34
C -0.39 0.97 -0.32
B 2.78 -0.83 -1.32
H -3.58 -0.57 1.52
H -2.68 0.10 2.89
H 0.63 -0.41 -2.19
C 1.31 -0.25 -1.35

Rotational constants (GHz): 4.285, 0.475, 0.468